**Conformers of Nc1nc2ccc(C3CC3)cc2[nH]1 (computed, isolated molecules, atoms numbered as in the SMILES, hydrogens last, ±0.1 kcal/mol)**

conformer: shape | relative energy (kcal/mol)
- 1: H14-N1-C2-N3 -10°; C6-C7-C8-C9 -35° | 0.00
- 2: H14-N1-C2-N3 11°; C6-C7-C8-C9 -132° | 0.55